Calculated length of the C-S bond by substituent (isolated molecules)

substituent  molecule                          length of the C-S bond (Å)
methyl       CCNS(=O)(=O)c1cccc(-c2ccccc2)c1   1.767
fluoro       O=S(=O)(NCF)c1cccc(-c2ccccc2)c1   1.761
amino        NCNS(=O)(=O)c1cccc(-c2ccccc2)c1   1.766
chloro       O=S(=O)(NCCl)c1cccc(-c2ccccc2)c1  1.759
H            CNS(=O)(=O)c1cccc(-c2ccccc2)c1    1.766